Calculated conformers (gas phase, atoms numbered as in the SMILES, hydrogens last, ±0.004 eV):

**COC(=O)COCOCCc1ccccc1**

{"conformer": "1", "shape": "C1-O2-C3-O4 1°; O2-C3-C5-O6 -173°; C3-C5-O6-C7 -76°; C5-O6-C7-O8 -63°; O6-C7-O8-C9 -67°", "relative_energy_ev": 0.000}
{"conformer": "2", "shape": "C1-O2-C3-O4 0°; O2-C3-C5-O6 169°; C3-C5-O6-C7 -91°; C5-O6-C7-O8 61°; O6-C7-O8-C9 76°", "relative_energy_ev": 0.076}
{"conformer": "3", "shape": "C1-O2-C3-O4 0°; O2-C3-C5-O6 -2°; C3-C5-O6-C7 81°; C5-O6-C7-O8 67°; O6-C7-O8-C9 67°", "relative_energy_ev": 0.115}
{"conformer": "4", "shape": "C1-O2-C3-O4 -2°; O2-C3-C5-O6 176°; C3-C5-O6-C7 64°; C5-O6-C7-O8 51°; O6-C7-O8-C9 -156°", "relative_energy_ev": 0.179}
{"conformer": "5", "shape": "C1-O2-C3-O4 1°; O2-C3-C5-O6 -171°; C3-C5-O6-C7 -73°; C5-O6-C7-O8 -160°; O6-C7-O8-C9 66°", "relative_energy_ev": 0.196}

**COC(=O)COCOCN**

{"conformer": "1", "shape": "C1-O2-C3-O4 0°; O2-C3-C5-O6 175°; C3-C5-O6-C7 77°; C5-O6-C7-O8 67°; O6-C7-O8-C9 69°", "relative_energy_ev": 0.000}
{"conformer": "2", "shape": "C1-O2-C3-O4 0°; O2-C3-C5-O6 -175°; C3-C5-O6-C7 -76°; C5-O6-C7-O8 -65°; O6-C7-O8-C9 -64°", "relative_energy_ev": 0.091}
{"conformer": "3", "shape": "C1-O2-C3-O4 -1°; O2-C3-C5-O6 172°; C3-C5-O6-C7 72°; C5-O6-C7-O8 157°; O6-C7-O8-C9 -63°", "relative_energy_ev": 0.101}
{"conformer": "4", "shape": "C1-O2-C3-O4 0°; O2-C3-C5-O6 173°; C3-C5-O6-C7 73°; C5-O6-C7-O8 159°; O6-C7-O8-C9 -68°", "relative_energy_ev": 0.119}

**COC(=O)COCOCNC(C)=O**

{"conformer": "1", "shape": "C1-O2-C3-O4 0°; O2-C3-C5-O6 -168°; C3-C5-O6-C7 94°; C5-O6-C7-O8 -63°; O6-C7-O8-C9 -89°; hydrogen bond N10-H···O4 2.02 Å", "relative_energy_ev": 0.000}
{"conformer": "2", "shape": "C1-O2-C3-O4 1°; O2-C3-C5-O6 -163°; C3-C5-O6-C7 86°; C5-O6-C7-O8 -64°; O6-C7-O8-C9 -74°; hydrogen bond N10-H···O4 2.20 Å", "relative_energy_ev": 0.085}
{"conformer": "3", "shape": "C1-O2-C3-O4 6°; O2-C3-C5-O6 -18°; C3-C5-O6-C7 156°; C5-O6-C7-O8 -69°; O6-C7-O8-C9 -61°", "relative_energy_ev": 0.130}
{"conformer": "4", "shape": "C1-O2-C3-O4 1°; O2-C3-C5-O6 -176°; C3-C5-O6-C7 83°; C5-O6-C7-O8 -164°; O6-C7-O8-C9 84°; hydrogen bond N10-H···O4 2.10 Å", "relative_energy_ev": 0.160}
{"conformer": "5", "shape": "C1-O2-C3-O4 1°; O2-C3-C5-O6 -174°; C3-C5-O6-C7 -77°; C5-O6-C7-O8 -67°; O6-C7-O8-C9 -73°", "relative_energy_ev": 0.162}

**COC(=O)COCOCS**

{"conformer": "1", "shape": "C1-O2-C3-O4 0°; O2-C3-C5-O6 -174°; C3-C5-O6-C7 -77°; C5-O6-C7-O8 -68°; O6-C7-O8-C9 -66°", "relative_energy_ev": 0.000}
{"conformer": "2", "shape": "C1-O2-C3-O4 1°; O2-C3-C5-O6 30°; C3-C5-O6-C7 -175°; C5-O6-C7-O8 67°; O6-C7-O8-C9 67°", "relative_energy_ev": 0.075}
{"conformer": "3", "shape": "C1-O2-C3-O4 0°; O2-C3-C5-O6 -2°; C3-C5-O6-C7 80°; C5-O6-C7-O8 66°; O6-C7-O8-C9 69°", "relative_energy_ev": 0.087}
{"conformer": "4", "shape": "C1-O2-C3-O4 1°; O2-C3-C5-O6 -174°; C3-C5-O6-C7 -76°; C5-O6-C7-O8 -68°; O6-C7-O8-C9 -68°", "relative_energy_ev": 0.100}
{"conformer": "5", "shape": "C1-O2-C3-O4 0°; O2-C3-C5-O6 -173°; C3-C5-O6-C7 -77°; C5-O6-C7-O8 -67°; O6-C7-O8-C9 173°", "relative_energy_ev": 0.131}

**COC(=O)COCOC[SiH3]**

{"conformer": "1", "shape": "C1-O2-C3-O4 0°; O2-C3-C5-O6 -160°; C3-C5-O6-C7 89°; C5-O6-C7-O8 -63°; O6-C7-O8-C9 -73°", "relative_energy_ev": 0.000}
{"conformer": "2", "shape": "C1-O2-C3-O4 1°; O2-C3-C5-O6 -174°; C3-C5-O6-C7 -77°; C5-O6-C7-O8 -65°; O6-C7-O8-C9 -68°", "relative_energy_ev": 0.084}
{"conformer": "3", "shape": "C1-O2-C3-O4 -1°; O2-C3-C5-O6 165°; C3-C5-O6-C7 -91°; C5-O6-C7-O8 62°; O6-C7-O8-C9 74°", "relative_energy_ev": 0.088}
{"conformer": "4", "shape": "C1-O2-C3-O4 0°; O2-C3-C5-O6 174°; C3-C5-O6-C7 77°; C5-O6-C7-O8 68°; O6-C7-O8-C9 -177°", "relative_energy_ev": 0.140}
{"conformer": "5", "shape": "C1-O2-C3-O4 0°; O2-C3-C5-O6 179°; C3-C5-O6-C7 78°; C5-O6-C7-O8 -166°; O6-C7-O8-C9 70°", "relative_energy_ev": 0.142}

**COC(=O)COCOC[Si](C)(C)C**

{"conformer": "1", "shape": "C1-O2-C3-O4 2°; O2-C3-C5-O6 -164°; C3-C5-O6-C7 92°; C5-O6-C7-O8 -65°; O6-C7-O8-C9 -73°", "relative_energy_ev": 0.000}
{"conformer": "2", "shape": "C1-O2-C3-O4 0°; O2-C3-C5-O6 175°; C3-C5-O6-C7 77°; C5-O6-C7-O8 66°; O6-C7-O8-C9 68°", "relative_energy_ev": 0.034}
{"conformer": "3", "shape": "C1-O2-C3-O4 0°; O2-C3-C5-O6 -174°; C3-C5-O6-C7 -78°; C5-O6-C7-O8 -65°; O6-C7-O8-C9 -68°", "relative_energy_ev": 0.035}
{"conformer": "4", "shape": "C1-O2-C3-O4 0°; O2-C3-C5-O6 2°; C3-C5-O6-C7 80°; C5-O6-C7-O8 65°; O6-C7-O8-C9 68°", "relative_energy_ev": 0.079}
{"conformer": "5", "shape": "C1-O2-C3-O4 -1°; O2-C3-C5-O6 175°; C3-C5-O6-C7 173°; C5-O6-C7-O8 -71°; O6-C7-O8-C9 -80°", "relative_energy_ev": 0.152}